Molecules in contact (computed, isolated molecules, best geometry found, against the relaxed molecules far apart, ±0.1 kcal/mol)

pair: binding energy (kcal/mol); closest contact
FC(F)C1C=C1 with CC(C)=O (acetone): 4.6; H···O 2.25 Å
C/C=C/[N+](=O)[O-] with S (hydrogen sulfide): 3.3; O···H 2.33 Å
CSC (dimethyl sulfide) with CS(C)(=O)=O (dimethyl sulfone): 5.7; H···O 2.51 Å
CC(=S)CF with O (water): 5.0; S···H 2.48 Å